Distorted molecules, calculated positions (Å) and forces (eV/Å, ±0.009). Atoms in the order of the SMILES, hydrogens last

# C=C[C@@H](CC)S/C=C\C#N

Energy above the relaxed shape: 0.95 eV

atom,x (Å),y (Å),z (Å),Fx (eV/Å),Fy (eV/Å),Fz (eV/Å)
C1,-1.44,-1.63,0.95,-0.03,-0.01,-0.01
C2,-0.89,-1.04,-0.11,-0.03,0.04,-0.01
C3,0.42,-0.34,-0.09,-0.30,0.80,-0.05
C4,1.40,-0.89,-1.12,-1.12,1.42,0.68
C5,1.66,-2.25,-0.67,4.79,-2.23,-5.06
S6,0.21,1.44,-0.49,-0.09,0.06,0.08
C7,-0.88,1.93,0.75,-0.01,0.04,-0.02
C8,-1.27,3.20,0.96,0.01,0.01,-0.02
C9,-0.79,4.28,0.16,-0.01,-0.01,0.02
N10,-0.40,5.16,-0.50,0.00,0.01,-0.01
H11,-0.94,-1.63,1.91,0.00,0.00,0.00
H12,-2.39,-2.14,0.89,0.02,0.02,0.01
H13,-1.41,-1.05,-1.07,0.01,0.00,0.01
H14,0.86,-0.40,0.91,0.01,0.00,-0.05
H15,0.94,-0.83,-2.11,0.04,-0.21,0.05
H16,2.29,-0.25,-1.14,0.06,-0.22,0.06
H17,0.94,-2.99,-0.82,-1.61,-0.76,0.33
H18,2.27,-2.40,0.17,0.33,0.11,1.76
H19,2.51,-2.69,-1.55,-2.08,0.95,2.22
H20,-1.28,1.15,1.38,0.01,0.00,0.00
H21,-1.97,3.44,1.74,-0.01,0.01,0.02

# O=C(O)CCc1cccc(CO)c1

Energy above the relaxed shape: 10.06 eV

atom,x (Å),y (Å),z (Å),Fx (eV/Å),Fy (eV/Å),Fz (eV/Å)
O1,-3.10,-1.33,-0.48,2.97,-2.40,-3.53
C2,-2.09,-2.00,-0.98,-4.77,9.91,23.09
O3,-1.90,-2.50,-1.94,0.01,-7.91,-19.01
C4,-0.97,-2.39,0.17,3.07,13.79,-7.33
C5,-0.88,-1.07,1.19,-5.48,-16.26,6.37
C6,-0.36,0.01,0.84,1.67,9.13,-4.49
C7,-1.21,1.05,0.43,-1.22,2.15,0.80
C8,-0.75,2.34,0.05,-2.46,-0.45,-1.11
C9,0.56,2.55,-0.17,-0.56,-10.88,3.63
C10,1.45,1.37,0.11,-1.82,0.02,-0.31
C11,2.89,1.61,-0.10,-0.19,-13.76,8.04
O12,3.58,0.33,-0.80,-0.05,3.29,3.84
C13,0.95,0.05,0.56,-2.22,11.08,-2.98
H14,-2.74,-2.40,-2.55,1.91,-0.15,0.94
H15,-1.26,-3.17,0.47,-3.73,-10.53,4.96
H16,-0.12,-2.51,-0.54,0.23,0.07,1.38
H17,-0.33,-1.66,2.03,0.07,1.28,-1.07
H18,-1.86,-1.14,1.75,0.36,0.88,-1.21
H19,-2.32,0.97,0.57,1.34,-0.33,-0.21
H20,-1.49,3.10,-0.33,0.54,-0.69,0.84
H21,1.02,3.30,-0.44,3.93,7.72,-2.80
H22,3.06,2.41,-0.42,2.89,11.36,-5.97
H23,3.42,1.68,1.01,-1.01,-0.72,-2.64
H24,3.13,0.41,-1.59,-1.28,-0.23,-2.95
H25,1.60,-0.58,0.75,5.81,-6.37,1.75